## Calculated conformers (gas phase, atoms numbered as in the SMILES, hydrogens last, ±0.004 eV)

### CS[C@](N)(C#N)CO

conformer	shape	ΔE (eV)
1	C1-S2-C3-N4 165°; S2-C3-N4-H12 -71°; S2-C3-C7-O8 -177°; C3-C7-O8-H16 -75°	0.000
2	C1-S2-C3-N4 67°; S2-C3-N4-H12 -80°; S2-C3-C7-O8 -179°; C3-C7-O8-H16 44°; hydrogen bond O8-H···N4 2.25 Å	0.014
3	C1-S2-C3-N4 -57°; S2-C3-N4-H12 171°; S2-C3-C7-O8 179°; C3-C7-O8-H16 -75°	0.015
4	C1-S2-C3-N4 173°; S2-C3-N4-H12 -69°; S2-C3-C7-O8 179°; C3-C7-O8-H16 48°	0.016
5	C1-S2-C3-N4 63°; S2-C3-N4-H12 55°; S2-C3-C7-O8 -178°; C3-C7-O8-H16 -78°	0.021

### CS[C@](N)(C#N)Cc1ccco1

conformer	shape	ΔE (eV)
1	C1-S2-C3-N4 180°; S2-C3-N4-H16 -57°; S2-C3-C7-C8 -58°; C3-C7-C8-C9 -83°	0.000
2	C1-S2-C3-N4 62°; S2-C3-N4-H16 -179°; S2-C3-C7-C8 -175°; C3-C7-C8-C9 -83°	0.002
3	C1-S2-C3-N4 66°; S2-C3-N4-H16 61°; S2-C3-C7-C8 -53°; C3-C7-C8-C9 113°	0.005
4	C1-S2-C3-N4 163°; S2-C3-N4-H16 -56°; S2-C3-C7-C8 59°; C3-C7-C8-C9 78°	0.025
5	C1-S2-C3-N4 61°; S2-C3-N4-H16 167°; S2-C3-C7-C8 172°; C3-C7-C8-C9 -104°	0.047